## Reaction energies, calculated (gas phase, 298.15 K, ±0.02 eV)

reaction: heat of reaction (eV)
CC(C)C=NCN + methane, C -> C=NCN + isobutane, CC(C)C: 0.345
CC(C)CN=CCN + chlorine, ClCl -> CC(CCl)CN=CCN + hydrogen chloride, Cl: -1.250
CC=NCC#N + methane, C -> hydrogen cyanide, C#N + CC=NCC: 0.247
CC=NCC(C)C + hydrogen, [H][H] -> CCNCC(C)C: -0.809
CC=NCF + chlorine, ClCl -> CC=NC(F)Cl + hydrogen chloride, Cl: -1.265
CC=NCN(C)C + hydrogen, [H][H] -> CCNCN(C)C: -0.869
CC=NCOC(C)=O + chlorine, ClCl -> CC=NC(Cl)OC(C)=O + hydrogen chloride, Cl: -1.270
CCC=NC + hydrogen, [H][H] -> CCCNC: -0.838